## Conformers of CS(=O)(=O)[C@@H]1N[C@@H](O)C[C@@H]2COCN[C@@H]2[C@@H]1C=O (computed, isolated molecules, atoms numbered as in the SMILES, hydrogens last, from a machine-learned potential, ±0.1 kcal/mol)

conformer,shape,energy above the lowest (kcal/mol)
1,C1-S2-C5-N6 -156°; N6-C7-O8-H25 180°; C15-C16-C17-O18 3°; hydrogen bond N6-H···O3 2.22 Å; hydrogen bond N14-H···O18 2.14 Å,0.00
2,C1-S2-C5-N6 -78°; N6-C7-O8-H25 173°; C15-C16-C17-O18 1°; hydrogen bond N14-H···O18 2.16 Å,0.44
3,C1-S2-C5-N6 68°; N6-C7-O8-H25 -172°; C15-C16-C17-O18 99°; C9 on C10 equatorial; C16 on C15 axial; hydrogen bond N6-H···O4 2.26 Å,1.19
4,C1-S2-C5-N6 -93°; N6-C7-O8-H25 -57°; C15-C16-C17-O18 174°; C9 on C10 axial; C16 on C15 equatorial; hydrogen bond N14-H···O4 2.16 Å,1.44
5,C1-S2-C5-N6 -160°; N6-C7-O8-H25 -175°; C15-C16-C17-O18 72°; C9 on C10 equatorial; C16 on C15 axial; hydrogen bond N6-H···O3 2.27 Å,1.68